Conformers, calculated (gas phase, atoms numbered as in the SMILES, hydrogens last, ±0.004 eV)

CC(C)CC[C@H](Cl)C(C)C:

conformer: shape | energy above the lowest (eV)
- 1: C1-C2-C4-C5 62°; C2-C4-C5-C6 178°; C4-C5-C6-Cl7 -68°; C5-C6-C8-C9 -173° | 0.000
- 2: C1-C2-C4-C5 -64°; C2-C4-C5-C6 -175°; C4-C5-C6-Cl7 -68°; C5-C6-C8-C9 59° | 0.000
- 3: C1-C2-C4-C5 -56°; C2-C4-C5-C6 -56°; C4-C5-C6-Cl7 -62°; C5-C6-C8-C9 60° | 0.001
- 4: C1-C2-C4-C5 -56°; C2-C4-C5-C6 -55°; C4-C5-C6-Cl7 -61°; C5-C6-C8-C9 -71° | 0.014
- 5: C1-C2-C4-C5 64°; C2-C4-C5-C6 -175°; C4-C5-C6-Cl7 -67°; C5-C6-C8-C9 54° | 0.052

CN(Cc1ccc(C#N)cc1)C(=O)CCN:

- 1: C1-N2-C3-C4 -75°; N2-C3-C4-C5 -70°; C1-N2-C12-O13 171°; N2-C12-C14-C15 -173°; C12-C14-C15-N16 66° | 0.000
- 2: C1-N2-C3-C4 -71°; N2-C3-C4-C5 109°; C1-N2-C12-O13 171°; N2-C12-C14-C15 177°; C12-C14-C15-N16 -66°; hydrogen bond N16-H···O13 2.30 Å | 0.005
- 3: C1-N2-C3-C4 -77°; N2-C3-C4-C5 163°; C1-N2-C12-O13 -3°; N2-C12-C14-C15 178°; C12-C14-C15-N16 -68°; hydrogen bond N16-H···O13 2.30 Å | 0.038
- 4: C1-N2-C3-C4 -77°; N2-C3-C4-C5 112°; C1-N2-C12-O13 172°; N2-C12-C14-C15 -173°; C12-C14-C15-N16 64° | 0.043
- 5: C1-N2-C3-C4 79°; N2-C3-C4-C5 -110°; C1-N2-C12-O13 -172°; N2-C12-C14-C15 -105°; C12-C14-C15-N16 64° | 0.053

C[S@](=O)/C=N\C(=O)COc1ccccc1:

- 1: C1-S2-C4-N5 -98°; C4-N5-C6-O7 59°; N5-C6-C8-O9 26°; C6-C8-O9-C10 67°; C8-O9-C10-C11 9° | 0.000
- 2: C1-S2-C4-N5 -97°; C4-N5-C6-O7 53°; N5-C6-C8-O9 176°; C6-C8-O9-C10 -74°; C8-O9-C10-C11 -2° | 0.042
- 3: C1-S2-C4-N5 -92°; C4-N5-C6-O7 86°; N5-C6-C8-O9 41°; C6-C8-O9-C10 -178°; C8-O9-C10-C11 0° | 0.042
- 4: C1-S2-C4-N5 92°; C4-N5-C6-O7 -87°; N5-C6-C8-O9 97°; C6-C8-O9-C10 176°; C8-O9-C10-C11 2° | 0.075

COC(=O)c1cccc(C(=O)NCC#N)c1:

- 1: C1-O2-C3-O4 0°; O2-C3-C5-C6 0°; C8-C9-C10-O11 19°; C9-C10-N12-C13 174°; C10-N12-C13-C14 -87° | 0.000
- 2: C1-O2-C3-O4 0°; O2-C3-C5-C6 -1°; C8-C9-C10-O11 18°; C9-C10-N12-C13 176°; C10-N12-C13-C14 176° | 0.017
- 3: C1-O2-C3-O4 1°; O2-C3-C5-C6 -180°; C8-C9-C10-O11 -21°; C9-C10-N12-C13 177°; C10-N12-C13-C14 -111° | 0.023
- 4: C1-O2-C3-O4 0°; O2-C3-C5-C6 179°; C8-C9-C10-O11 156°; C9-C10-N12-C13 -175°; C10-N12-C13-C14 -174° | 0.037

C=CCNC(=S)NCC=C:

- 1: C1-C2-C3-N4 -6°; C2-C3-N4-C5 -86°; C3-N4-C5-S6 -163°; N4-C5-N7-C8 178°; C5-N7-C8-C9 -100° | 0.000
- 2: C1-C2-C3-N4 -119°; C2-C3-N4-C5 -157°; C3-N4-C5-S6 6°; N4-C5-N7-C8 -14°; C5-N7-C8-C9 78° | 0.003
- 3: C1-C2-C3-N4 130°; C2-C3-N4-C5 -77°; C3-N4-C5-S6 -166°; N4-C5-N7-C8 173°; C5-N7-C8-C9 -93° | 0.007
- 4: C1-C2-C3-N4 -3°; C2-C3-N4-C5 -82°; C3-N4-C5-S6 -167°; N4-C5-N7-C8 -180°; C5-N7-C8-C9 -149° | 0.014
- 5: C1-C2-C3-N4 -119°; C2-C3-N4-C5 -160°; C3-N4-C5-S6 -2°; N4-C5-N7-C8 8°; C5-N7-C8-C9 -80° | 0.017